**Calculated isomers (isolated molecules, 298.15 K)**

**C8H13BO3 (±0.2 kcal/mol)**

isomer	ΔH relative to the lowest isomer listed (kcal/mol)
C#CCO[C@H]1CCC[C@H]1B(O)O	0.0
C#CCO[C@H]1CCC[C@@H]1B(O)O	0.3

**C16H14O2 (±0.3 kcal/mol)**

isomer	ΔH relative to the lowest isomer listed (kcal/mol)
COc1ccc(-c2cccc(/C=C/C=O)c2)cc1	0.0
COc1ccc(-c2cccc(/C=C\C=O)c2)cc1	3.7

**C7H11ClO3 (±0.5 kcal/mol)**

isomer	ΔH relative to the lowest isomer listed (kcal/mol)
CC(=O)CC[C@H](CCl)C(=O)O	0.0
CC(=O)CC[C@H](Cl)OC(C)=O	5.4
CC(=O)OC[C@H](CCl)CC=O	14.3

**C13H16N6O2 (±0.9 kcal/mol)**

isomer	ΔH relative to the lowest isomer listed (kcal/mol)
C[C@H](c1nccc(C(=O)[C@H]2CCCNC2)n1)c1nnno1	0.0
CN(C)c1ncc(N(C)c2cncnc2/C=N/O)cc1O	11.2

**C11H11ClO (±0.6 kcal/mol)**

isomer	ΔH relative to the lowest isomer listed (kcal/mol)
CC(C)c1ccc2cc(Cl)oc2c1	0.0
OC1=CCC[C@H]1c1ccc(Cl)cc1	3.2
C=CCC(=O)Cc1ccc(Cl)cc1	9.6
Cc1ccc(CC(=C=O)CCl)cc1	11.7
O=C[C@H](/C=C/c1ccccc1)CCl	12.3
O=C(CCl)c1cccc(C2CC2)c1	15.5
CO/C=C/C=C/c1ccc(Cl)cc1	24.2
C=CO[C@H](C=C)c1ccc(Cl)cc1	31.1
COC1=C[C@H](c2ccc(Cl)cc2)C1	34.1
ClCC=C=CCOc1ccccc1	42.5
C#CCCOCc1ccc(Cl)cc1	46.5
COCC#CCc1ccc(Cl)cc1	48.2

**C6H7F2N (±0.19 kcal/mol)**

isomer	ΔH relative to the lowest isomer listed (kcal/mol)
CC#C/C=N\CC(F)F	0.0
CC#C/C=N/CC(F)F	0.4